**Conformers (computed, gas phase, atoms numbered as in the SMILES, hydrogens last, ±0.004 eV)**

CCCSCC#N:

conformer	shape	ΔE (eV)
1	C1-C2-C3-S4 177°; C2-C3-S4-C5 64°; C3-S4-C5-C6 53°	0.000
2	C1-C2-C3-S4 -60°; C2-C3-S4-C5 -62°; C3-S4-C5-C6 -54°	0.007
3	C1-C2-C3-S4 -179°; C2-C3-S4-C5 -179°; C3-S4-C5-C6 -60°	0.022
4	C1-C2-C3-S4 65°; C2-C3-S4-C5 177°; C3-S4-C5-C6 62°	0.036
5	C1-C2-C3-S4 -58°; C2-C3-S4-C5 -67°; C3-S4-C5-C6 81°	0.039

CC(=O)C[C@H](N)S:

conformer	shape	ΔE (eV)
1	C1-C2-C4-C5 178°; C2-C4-C5-N6 62°; C4-C5-N6-H14 176°; C4-C5-S7-H16 65°; hydrogen bond N6-H···O3 2.26 Å	0.000
2	C1-C2-C4-C5 -167°; C2-C4-C5-N6 -171°; C4-C5-N6-H14 178°; C4-C5-S7-H16 -68°	0.037
3	C1-C2-C4-C5 170°; C2-C4-C5-N6 67°; C4-C5-N6-H14 176°; C4-C5-S7-H16 -128°; hydrogen bond N6-H···O3 2.26 Å	0.075
4	C1-C2-C4-C5 -179°; C2-C4-C5-N6 -65°; C4-C5-N6-H14 60°; C4-C5-S7-H16 177°	0.086
5	C1-C2-C4-C5 -49°; C2-C4-C5-N6 -53°; C4-C5-N6-H14 -180°; C4-C5-S7-H16 -173°	0.094

Fc1ccc2c(Cc3ccccc3)c[nH]c2c1:

conformer	shape	ΔE (eV)
1	C5-C6-C7-C8 179°; C6-C7-C8-C9 91°	0.000
2	C5-C6-C7-C8 57°; C6-C7-C8-C9 39°	0.001
3	C5-C6-C7-C8 -89°; C6-C7-C8-C9 -108°	0.060

C#C[C@H](CC#N)C(=O)O:

conformer	shape	ΔE (eV)
1	C2-C3-C4-C5 173°; C2-C3-C7-O8 99°; C3-C7-O9-H14 178°	0.000
2	C2-C3-C4-C5 63°; C2-C3-C7-O8 113°; C3-C7-O9-H14 179°	0.005
3	C2-C3-C4-C5 -58°; C2-C3-C7-O8 143°; C3-C7-O9-H14 -178°	0.042
4	C2-C3-C4-C5 180°; C2-C3-C7-O8 -99°; C3-C7-O9-H14 -180°	0.043
5	C2-C3-C4-C5 64°; C2-C3-C7-O8 -109°; C3-C7-O9-H14 -179°	0.063